Molecules relaxed and distorted, computed positions (Å). Atoms in the order of the SMILES, hydrogens last

CP(C)CSC(=O)COC(F)(F)F

Relaxed:
atom	x (Å)	y (Å)	z (Å)
C1	-0.573	0.061	-2.050
P2	0.796	1.273	-1.919
C3	-0.039	2.747	-2.631
C4	0.614	1.743	-0.137
S5	1.110	0.398	0.956
C6	-0.485	-0.139	1.472
O7	-1.535	0.359	1.145
C8	-0.480	-1.299	2.452
O9	0.804	-1.903	2.593
C10	0.964	-3.056	1.922
F11	2.225	-3.419	2.019
F12	0.200	-4.034	2.419
F13	0.644	-2.945	0.629
H14	-1.505	0.444	-1.635
H15	-0.299	-0.856	-1.528
H16	-0.718	-0.187	-3.102
H17	-0.152	2.610	-3.705
H18	-1.022	2.910	-2.189
H19	0.576	3.633	-2.471
H20	1.272	2.584	0.080
H21	-0.413	2.009	0.116
H22	-1.231	-2.020	2.137
H23	-0.754	-0.911	3.431

8.982 eV higher:
atom	x (Å)	y (Å)	z (Å)
C1	-0.737	0.129	-2.183
P2	0.895	1.177	-1.857
C3	-0.201	2.717	-2.807
C4	0.674	1.893	-0.198
S5	1.231	0.345	0.895
C6	-0.576	-0.065	1.372
O7	-1.446	0.321	0.972
C8	-0.543	-1.277	2.607
O9	0.843	-2.027	2.641
C10	1.015	-3.217	2.050
F11	2.237	-3.566	2.035
F12	0.336	-4.121	2.276
F13	0.650	-2.959	0.800
H14	-1.358	0.321	-1.568
H15	-0.358	-0.757	-1.442
H16	-0.737	-0.102	-3.115
H17	-0.188	2.509	-3.705
H18	-1.041	2.728	-2.072
H19	0.513	3.717	-2.546
H20	1.379	2.559	0.055
H21	-0.346	1.905	0.175
H22	-1.240	-2.006	2.162
H23	-0.805	-0.656	3.502

C#C[C@@H]1C=C[C@H](S)C=C1

3.043 eV higher:
atom	x (Å)	y (Å)	z (Å)
C1	1.289	-0.790	-2.740
C2	0.556	-0.429	-2.018
C3	-0.431	0.006	-1.159
C4	-0.080	1.368	-0.550
C5	0.116	1.474	0.809
C6	-0.388	0.280	1.802
S7	1.123	-0.173	2.770
C8	-0.953	-0.845	1.083
C9	-1.062	-0.945	-0.219
H10	2.210	-1.227	-3.460
H11	-1.367	0.401	-1.805
H12	0.267	2.143	-1.244
H13	0.222	2.385	1.195
H14	-1.013	0.714	2.470
H15	1.865	-0.526	1.555
H16	-1.282	-1.732	1.739
H17	-1.271	-1.828	-0.713

Relaxed:
atom	x (Å)	y (Å)	z (Å)
C1	1.379	-0.897	-2.791
C2	0.515	-0.457	-2.075
C3	-0.528	0.073	-1.185
C4	-0.048	1.320	-0.492
C5	0.034	1.439	0.832
C6	-0.312	0.339	1.779
S7	1.158	-0.135	2.773
C8	-0.894	-0.858	1.106
C9	-0.981	-0.987	-0.217
H10	2.138	-1.286	-3.421
H11	-1.379	0.341	-1.822
H12	0.248	2.141	-1.130
H13	0.396	2.360	1.270
H14	-0.997	0.707	2.548
H15	1.885	-0.546	1.726
H16	-1.229	-1.661	1.751
H17	-1.385	-1.894	-0.649

Cc1ccc(C[C@H](S)C=O)cc1

0.543 eV higher:
atom	x (Å)	y (Å)	z (Å)
C1	-2.156	-0.921	3.161
C2	-1.205	-0.541	2.155
C3	-0.636	-1.675	1.295
C4	0.268	-1.409	0.273
C5	0.682	-0.105	0.002
C6	1.636	0.166	-1.133
C7	0.901	0.290	-2.463
S8	1.994	0.251	-3.921
C9	0.107	1.567	-2.608
O10	0.315	2.560	-1.954
C11	0.169	0.928	0.787
C12	-0.732	0.658	1.809
H13	-2.105	-1.958	3.487
H14	-3.170	-0.732	2.808
H15	-1.985	-0.283	4.026
H16	-0.936	-2.697	1.491
H17	0.667	-2.228	-0.314
H18	2.356	-0.647	-1.217
H19	2.189	1.087	-0.955
H20	0.231	-0.558	-2.618
H21	2.651	1.380	-3.619
H22	-0.655	1.556	-3.404
H23	0.474	1.946	0.586
H24	-1.114	1.474	2.409

Relaxed:
atom	x (Å)	y (Å)	z (Å)
C1	-2.156	-0.921	3.161
C2	-1.153	-0.644	2.077
C3	-0.636	-1.675	1.295
C4	0.268	-1.409	0.273
C5	0.682	-0.105	0.002
C6	1.636	0.166	-1.133
C7	0.901	0.290	-2.463
S8	1.994	0.251	-3.921
C9	0.107	1.567	-2.608
O10	0.315	2.560	-1.954
C11	0.169	0.928	0.787
C12	-0.732	0.658	1.809
H13	-2.105	-1.958	3.487
H14	-3.170	-0.732	2.808
H15	-1.985	-0.283	4.026
H16	-0.936	-2.697	1.491
H17	0.667	-2.228	-0.314
H18	2.356	-0.647	-1.217
H19	2.189	1.087	-0.955
H20	0.231	-0.558	-2.618
H21	2.651	1.380	-3.619
H22	-0.655	1.556	-3.404
H23	0.474	1.946	0.586
H24	-1.114	1.474	2.409

C=C[C@H](O)S/C=C/CC(C)=O

0.241 eV higher:
atom	x (Å)	y (Å)	z (Å)
C1	-1.998	1.685	0.643
C2	-1.327	2.051	-0.458
C3	-1.572	1.560	-1.859
O4	-2.644	0.680	-1.818
S5	-0.054	0.685	-2.518
C6	0.185	-0.483	-1.225
C7	1.370	-0.972	-0.860
C8	1.523	-2.008	0.175
C9	2.171	-1.336	1.421
C10	1.210	-0.731	2.348
O11	3.373	-1.393	1.611
H12	-1.726	2.105	1.573
H13	-2.788	0.961	0.568
H14	-0.496	2.752	-0.423
H15	-1.693	2.385	-2.537
H16	-2.751	0.253	-2.703
H17	-0.779	-0.888	-0.801
H18	2.246	-0.527	-1.287
H19	0.574	-2.452	0.455
H20	2.197	-2.789	-0.165
H21	0.591	-1.475	2.858
H22	0.497	-0.070	1.803
H23	1.738	-0.098	3.085

Relaxed:
atom	x (Å)	y (Å)	z (Å)
C1	-1.974	1.684	0.620
C2	-1.293	2.054	-0.463
C3	-1.547	1.523	-1.835
O4	-2.666	0.675	-1.815
S5	-0.060	0.688	-2.502
C6	0.161	-0.511	-1.242
C7	1.359	-0.954	-0.860
C8	1.545	-2.006	0.195
C9	2.162	-1.356	1.426
C10	1.204	-0.675	2.366
O11	3.358	-1.367	1.606
H12	-1.737	2.105	1.586
H13	-2.781	0.970	0.554
H14	-0.487	2.772	-0.395
H15	-1.686	2.354	-2.533
H16	-2.744	0.280	-2.686
H17	-0.753	-0.912	-0.818
H18	2.259	-0.527	-1.287
H19	0.582	-2.449	0.448
H20	2.226	-2.784	-0.147
H21	0.603	-1.434	2.870
H22	0.519	-0.036	1.808
H23	1.751	-0.096	3.103